Reaction energies (calculated, gas phase, 298.15 K, ±3 kJ/mol)

reaction: type | reaction enthalpy (kJ/mol) | Gibbs energy of reaction (kJ/mol) | log10 K
- CSCNC(=O)C(N)CF + ClCl → CSC(Cl)NC(=O)C(N)CF + Cl: chlorination of a saturated carbon | -115 | -114 | 19.9
- CSCNC(=O)C(N)CF + C → CF + CSCNC(=O)C(C)N: exchange of groups with methane | 25 | 18 | -3.1
- CSCNC(=O)C(N)CF + O → CSCN + NC(CF)C(=O)O: hydrolysis of the C(=O)-N bond | 38 | 28 | -4.9
- CSCNC(=O)C(N)CF + C → CSCNC(C)=O + NCCF: exchange of groups with methane | 29 | 14 | -2.4
- CSCNC(=O)C(N)CF + OO → CS(=O)CNC(=O)C(N)CF + O: oxidation of the sulfur atom with hydrogen peroxide | -221 | -214 | 37.4
- CSCNC(=O)C(N)CF + ClCl → CSCNC(=O)C(N)C(F)Cl + Cl: chlorination of a saturated carbon | -134 | -130 | 22.8
- CSCNC(=O)C(N)CO → C=C(N)C(=O)NCSC + O: loss of water | 23 | -24 | 4.2
- CSCNC(=O)C(N)CO + C → CC(N)CO + CSCNC=O: exchange of groups with methane | 44 | 34 | -5.9
- CSCNC(=O)C(N)CO → CSCNC(=O)C(N)C=O + [H][H]: loss of hydrogen from the alcohol | 78 | 41 | -7.2
- CSCNC(=O)C(N)CO + O → CSCN + NC(CO)C(=O)O: hydrolysis of the C(=O)-N bond | 34 | 28 | -4.8
- CSCNC(=O)C(N)CO + ClCl → CSCNC(=O)C(N)C(O)Cl + Cl: chlorination of a saturated carbon | -138 | -133 | 23.3
- CSCNC(=O)C(N)CO + OO → CS(=O)CNC(=O)C(N)CO + O: oxidation of the sulfur atom with hydrogen peroxide | -212 | -206 | 36.1
- CSCNC(=O)C(N)CO + C → CSCNC(C)=O + NCCO: exchange of groups with methane | 32 | 18 | -3.1
- CSCNC(=O)C(N)CO + ClCl → CSC(Cl)NC(=O)C(N)CO + Cl: chlorination of a saturated carbon | -110 | -109 | 19.0